# Deprotonation enthalpies of CSCNC(=O)C(CC(=O)O)C(C)C, computed (isolated molecules, 298.15 K, from a machine-learned potential, ±2 kJ/mol)

ion formed	atom	deprotonation enthalpy (kJ/mol)
CSCNC(=O)C(CC(=O)[O-])C(C)C	O	1368
CSC[N-]C(=O)C(CC(=O)O)C(C)C	N	1395
CSCNC(=O)C([CH-]C(=O)O)C(C)C	C	1458
CSCNC(=O)[C-](CC(=O)O)C(C)C	C	1462